Bond lengths and angles (calculated, gas phase, atoms numbered as in the SMILES, hydrogens last):

O=C(O)C/C=C\C=N/OC(F)(F)F:

bond	length (Å)
O1=C2	1.201
C2-O3	1.346
C2-C4	1.508
C4-C5	1.495
C5=C6	1.341
C6-C7	1.452
C7=N8	1.282
N8-O9	1.419
O9-C10	1.361
C10-F11	1.325
C10-F12	1.325
C10-F13	1.322

angle	value (degrees)
O1-C2-O3	123.1
O1-C2-C4	125.9
O3-C2-C4	111.0
C2-C4-C5	111.9
C4-C5-C6	126.5
C5-C6-C7	123.9
C6-C7-N8	127.7
C7-N8-O9	110.2
N8-O9-C10	108.6
O9-C10-F11	112.5
O9-C10-F12	112.5
O9-C10-F13	106.2
F11-C10-F12	107.9
F11-C10-F13	108.9

O=C(O)C/C=C\C=N\OC(F)(F)F:

bond	length (Å)
O1=C2	1.201
C2-O3	1.347
C2-C4	1.508
C4-C5	1.495
C5=C6	1.340
C6-C7	1.449
C7=N8	1.280
N8-O9	1.417
O9-C10	1.362
C10-F11	1.321
C10-F12	1.325
C10-F13	1.325

angle	value (degrees)
O1-C2-O3	123.1
O1-C2-C4	126.0
O3-C2-C4	110.9
C2-C4-C5	112.0
C4-C5-C6	126.2
C5-C6-C7	124.7
C6-C7-N8	118.1
C7-N8-O9	108.7
N8-O9-C10	109.0
O9-C10-F11	106.2
O9-C10-F12	112.4
O9-C10-F13	112.4
F11-C10-F12	108.9
F11-C10-F13	108.9

O=CCC(=O)/C=C(/O)C1CC1:

bond	length (Å)
O1=C2	1.207
C2-C3	1.507
C3-C4	1.531
C4=O5	1.219
C4-C6	1.458
C6=C7	1.355
C7-O8	1.352
C7-C9	1.462
C9-C10	1.515
C10-C11	1.489
C11-C9	1.515

angle	value (degrees)
O1-C2-C3	123.8
C2-C3-C4	108.9
C3-C4-O5	119.8
C3-C4-C6	113.9
O5-C4-C6	126.3
C4-C6-C7	126.0
C6-C7-O8	120.8
C6-C7-C9	126.4
O8-C7-C9	112.7
C7-C9-C10	118.8
C7-C9-C11	118.7
C10-C9-C11	58.9
C9-C10-C11	60.6
C10-C11-C9	60.5

C1C[C@@H]2NCOC[C@@H]2N1:

bond	length (Å)
C1-C2	1.542
C2-C3	1.536
C3-N4	1.463
N4-C5	1.436
C5-O6	1.419
O6-C7	1.411
C7-C8	1.519
C8-N9	1.457
N9-C1	1.464
C8-C3	1.534

angle	value (degrees)
C2-C1-N9	103.3
C1-C2-C3	104.8
C2-C3-N4	110.4
C2-C3-C8	103.1
N4-C3-C8	111.5
C3-N4-C5	111.2
N4-C5-O6	113.8
C5-O6-C7	110.6
O6-C7-C8	113.4
C7-C8-N9	114.6
C7-C8-C3	112.6
N9-C8-C3	100.7
C8-N9-C1	104.3

C1C[C@@H]2NCOC[C@H]2N1:

bond	length (Å)
C1-C2	1.547
C2-C3	1.518
C3-N4	1.451
N4-C5	1.446
C5-O6	1.424
O6-C7	1.424
C7-C8	1.514
C8-N9	1.451
N9-C1	1.487
C8-C3	1.519

angle	value (degrees)
C2-C1-N9	105.8
C1-C2-C3	102.3
C2-C3-N4	119.3
C2-C3-C8	101.7
N4-C3-C8	112.6
C3-N4-C5	107.8
N4-C5-O6	115.1
C5-O6-C7	112.3
O6-C7-C8	107.6
C7-C8-N9	117.9
C7-C8-C3	108.2
N9-C8-C3	101.1
C8-N9-C1	105.9

O=CCC(CC(=O)O)CC(=O)O:

bond	length (Å)
O1=C2	1.209
C2-C3	1.500
C3-C4	1.539
C4-C5	1.524
C5-C6	1.503
C6=O7	1.204
C6-O8	1.347
C4-C9	1.527
C9-C10	1.506
C10=O11	1.204
C10-O12	1.346

angle	value (degrees)
O1-C2-C3	124.1
C2-C3-C4	109.5
C3-C4-C5	111.2
C3-C4-C9	111.9
C5-C4-C9	112.0
C4-C5-C6	112.6
C5-C6-O7	126.1
C5-C6-O8	111.4
O7-C6-O8	122.5
C4-C9-C10	115.3
C9-C10-O11	126.8
C9-C10-O12	110.8
O11-C10-O12	122.4